Calculated conformers (gas phase, atoms numbered as in the SMILES, hydrogens last, machine-learned potential, ±0.004 eV)

**C=C[C@@H](C[C@@H](C=C)C1CC1)C1CC1**

conformer	shape	energy above the lowest (eV)
1	C1-C2-C3-C4 118°; C2-C3-C4-C5 -172°; C3-C4-C5-C6 66°; C4-C5-C6-C7 -127°; C4-C5-C8-C9 85°	0.000
2	C1-C2-C3-C4 134°; C2-C3-C4-C5 -63°; C3-C4-C5-C6 172°; C4-C5-C6-C7 -118°; C4-C5-C8-C9 163°	0.041
3	C1-C2-C3-C4 136°; C2-C3-C4-C5 -63°; C3-C4-C5-C6 171°; C4-C5-C6-C7 3°; C4-C5-C8-C9 161°	0.054
4	C1-C2-C3-C4 -12°; C2-C3-C4-C5 -69°; C3-C4-C5-C6 175°; C4-C5-C6-C7 -118°; C4-C5-C8-C9 -148°	0.094
5	C1-C2-C3-C4 117°; C2-C3-C4-C5 -178°; C3-C4-C5-C6 57°; C4-C5-C6-C7 -122°; C4-C5-C8-C9 -43°	0.122

**C=C[C@H](C[C@@H](C=C)C1CC1)C1CCC1**

conformer	shape	energy above the lowest (eV)
1	C1-C2-C3-C4 -122°; C2-C3-C4-C5 64°; C3-C4-C5-C6 64°; C4-C5-C6-C7 -119°; C4-C5-C8-C9 84°	0.000
2	C1-C2-C3-C4 -122°; C2-C3-C4-C5 65°; C3-C4-C5-C6 63°; C4-C5-C6-C7 -124°; C4-C5-C8-C9 -87°	0.044
3	C1-C2-C3-C4 -132°; C2-C3-C4-C5 66°; C3-C4-C5-C6 -75°; C4-C5-C6-C7 -108°; C4-C5-C8-C9 76°	0.105
4	C1-C2-C3-C4 -137°; C2-C3-C4-C5 83°; C3-C4-C5-C6 177°; C4-C5-C6-C7 -115°; C4-C5-C8-C9 97°	0.126
5	C1-C2-C3-C4 -123°; C2-C3-C4-C5 61°; C3-C4-C5-C6 62°; C4-C5-C6-C7 -127°; C4-C5-C8-C9 -161°	0.129

**C=C[C@@H](C[C@@H](C=C)C1CC1)C1CCC1**

conformer	shape	energy above the lowest (eV)
1	C1-C2-C3-C4 119°; C2-C3-C4-C5 -166°; C3-C4-C5-C6 65°; C4-C5-C6-C7 -124°; C4-C5-C8-C9 86°	0.000
2	C1-C2-C3-C4 122°; C2-C3-C4-C5 -63°; C3-C4-C5-C6 176°; C4-C5-C6-C7 -117°; C4-C5-C8-C9 -147°	0.049
3	C1-C2-C3-C4 -122°; C2-C3-C4-C5 56°; C3-C4-C5-C6 70°; C4-C5-C6-C7 -129°; C4-C5-C8-C9 155°	0.050
4	C1-C2-C3-C4 -11°; C2-C3-C4-C5 -175°; C3-C4-C5-C6 57°; C4-C5-C6-C7 -129°; C4-C5-C8-C9 -90°	0.075
5	C1-C2-C3-C4 131°; C2-C3-C4-C5 -63°; C3-C4-C5-C6 -47°; C4-C5-C6-C7 -108°; C4-C5-C8-C9 148°	0.092

**C=C[C@@H](C[C@@H](C=C)C1CC1)NC(C)=O**

conformer	shape	energy above the lowest (eV)
1	C1-C2-C3-C4 131°; C2-C3-C4-C5 -74°; C3-C4-C5-C6 -55°; C4-C5-C6-C7 133°; C4-C5-C8-C9 78°	0.000
2	C1-C2-C3-C4 122°; C2-C3-C4-C5 -62°; C3-C4-C5-C6 178°; C4-C5-C6-C7 -117°; C4-C5-C8-C9 -75°	0.009
3	C1-C2-C3-C4 -10°; C2-C3-C4-C5 -94°; C3-C4-C5-C6 59°; C4-C5-C6-C7 -118°; C4-C5-C8-C9 81°	0.018
4	C1-C2-C3-C4 123°; C2-C3-C4-C5 -62°; C3-C4-C5-C6 177°; C4-C5-C6-C7 14°; C4-C5-C8-C9 -141°	0.020
5	C1-C2-C3-C4 -148°; C2-C3-C4-C5 77°; C3-C4-C5-C6 172°; C4-C5-C6-C7 122°; C4-C5-C8-C9 166°	0.027

**C=C[C@@H](C[C@@H](C=C)C1CC1)OC(C)=O**

conformer	shape	energy above the lowest (eV)
1	C1-C2-C3-C4 129°; C2-C3-C4-C5 -178°; C3-C4-C5-C6 65°; C4-C5-C6-C7 -114°; C4-C5-C8-C9 155°	0.000
2	C1-C2-C3-C4 5°; C2-C3-C4-C5 180°; C3-C4-C5-C6 61°; C4-C5-C6-C7 -116°; C4-C5-C8-C9 83°	0.027
3	C1-C2-C3-C4 134°; C2-C3-C4-C5 -68°; C3-C4-C5-C6 175°; C4-C5-C6-C7 -118°; C4-C5-C8-C9 95°	0.032
4	C1-C2-C3-C4 -120°; C2-C3-C4-C5 70°; C3-C4-C5-C6 87°; C4-C5-C6-C7 -126°; C4-C5-C8-C9 86°	0.058
5	C1-C2-C3-C4 6°; C2-C3-C4-C5 -175°; C3-C4-C5-C6 -73°; C4-C5-C6-C7 136°; C4-C5-C8-C9 75°	0.065

**C=C[C@H](C[C@@H](C=C)C1CC1)SC**

conformer	shape	energy above the lowest (eV)
1	C1-C2-C3-C4 -126°; C2-C3-C4-C5 -180°; C3-C4-C5-C6 -177°; C4-C5-C6-C7 -117°; C4-C5-C8-C9 -76°	0.000
2	C1-C2-C3-C4 -122°; C2-C3-C4-C5 67°; C3-C4-C5-C6 65°; C4-C5-C6-C7 -118°; C4-C5-C8-C9 155°	0.008
3	C1-C2-C3-C4 -123°; C2-C3-C4-C5 -72°; C3-C4-C5-C6 71°; C4-C5-C6-C7 -127°; C4-C5-C8-C9 84°	0.026
4	C1-C2-C3-C4 -121°; C2-C3-C4-C5 66°; C3-C4-C5-C6 62°; C4-C5-C6-C7 -127°; C4-C5-C8-C9 -161°	0.050
5	C1-C2-C3-C4 16°; C2-C3-C4-C5 69°; C3-C4-C5-C6 62°; C4-C5-C6-C7 -119°; C4-C5-C8-C9 155°	0.062